Calculated proton affinities of COC(=O)C1C=C(c2ccc(F)cc2)C1 (isolated molecules, 298.15 K, machine-learned potential, ±3 kJ/mol)

ion formed: atom; proton affinity (kJ/mol)
- COC(=[OH+])C1C=C(c2ccc(F)cc2)C1: O; 861
- C[OH+]C(=O)C1C=C(c2ccc(F)cc2)C1: O; 777